Computed bond dissociation enthalpies (gas phase, 298.15 K, some bonds left out, ±2 kJ/mol)

CC(C)COC(=O)C(O)Cl:

bond: radicals formed; bond dissociation enthalpy (kJ/mol)
- C-Cl: CC(C)COC(=O)[CH]O + [Cl] (chlorine atom); 294.0
- C-C: CC(C)CO[C]=O + O[CH]Cl; 370.0
- C-C: [CH3] (methyl radical) + C[CH]COC(=O)C(O)Cl; 372.8
- C-H: CC(C)COC(=O)[C](O)Cl + [H] (hydrogen atom); 376.2
- C-C: C[CH]C (isopropyl radical) + [CH2]OC(=O)C(O)Cl; 377.5
- C-O: CC(C)COC(=O)[CH]Cl + [OH] (hydroxyl radical); 383.9
- C-H: C[C](C)COC(=O)C(O)Cl + [H] (hydrogen atom); 405.1
- C-H: CC(C)[CH]OC(=O)C(O)Cl + [H] (hydrogen atom); 416.4
- C-H: [CH2]C(C)COC(=O)C(O)Cl + [H] (hydrogen atom); 427.1
- C-O: CC(C)C[O] + O=[C]C(O)Cl; 432.5
- O-H: CC(C)COC(=O)C([O])Cl + [H] (hydrogen atom); 464.2

COC(=O)N1CC(S)CC1=O:

- C-S: COC(=O)N1C[CH]CC1=O + [SH] (sulfanyl radical); 300.9
- C-O: [CH3] (methyl radical) + [O]C(=O)N1CC(S)CC1=O; 365.3
- S-H: COC(=O)N1CC([S])CC1=O + [H] (hydrogen atom); 367.6
- C-H: COC(=O)N1C[C](S)CC1=O + [H] (hydrogen atom); 386.8
- C-H: COC(=O)N1[CH]C(S)CC1=O + [H] (hydrogen atom); 392.4
- C-H: COC(=O)N1CC(S)[CH]C1=O + [H] (hydrogen atom); 392.7
- C-O: C[O] (methoxy radical) + O=[C]N1CC(S)CC1=O; 412.8
- C-H: [CH2]OC(=O)N1CC(S)CC1=O + [H] (hydrogen atom); 418.4
- C-N: CO[C]=O + O=C1CC(S)C[N]1; 424.0

c1cc(C2CO2)no1:

- C-H: c1cc([C]2CO2)no1 + [H] (hydrogen atom); 420.1
- C-H: [CH]1OC1c1ccon1 + [H] (hydrogen atom); 435.1
- C-C: [c]1ccon1 + [CH]1CO1; 478.1
- C-H: [c]1cc(C2CO2)no1 + [H] (hydrogen atom); 497.2
- C-H: [c]1conc1C1CO1 + [H] (hydrogen atom); 510.5

CS(=O)(=O)CC=CCc1ccccc1:

- C-S: C[S](=O)=O + [CH2]C=CCc1ccccc1; 249.1
- C-S: [CH3] (methyl radical) + O=[S](=O)CC=CCc1ccccc1; 304.6
- C-H: CS(=O)(=O)CC=C[CH]c1ccccc1 + [H] (hydrogen atom); 341.7
- C-C: [CH2]C=CCS(C)(=O)=O + [c]1ccccc1 (phenyl radical); 371.6
- C-H: CS(=O)(=O)[CH]C=CCc1ccccc1 + [H] (hydrogen atom); 372.2
- C-C: [CH]=CCS(C)(=O)=O + [CH2]c1ccccc1 (benzyl radical); 379.0
- C-H: [CH2]S(=O)(=O)CC=CCc1ccccc1 + [H] (hydrogen atom); 437.1
- C-C: [CH2]S(C)(=O)=O + [CH]=CCc1ccccc1; 444.9
- C-H: CS(=O)(=O)CC=[C]Cc1ccccc1 + [H] (hydrogen atom); 455.8
- C-H: CS(=O)(=O)C[C]=CCc1ccccc1 + [H] (hydrogen atom); 464.0
- C-H: CS(=O)(=O)CC=CCc1c[c]ccc1 + [H] (hydrogen atom); 471.4
- C-H: CS(=O)(=O)CC=CCc1[c]cccc1 + [H] (hydrogen atom); 471.4
- C-H: CS(=O)(=O)CC=CCc1cc[c]cc1 + [H] (hydrogen atom); 473.0

N#CC=C=CCc1ccccc1:

- C-C: [CH]=C=CC#N + [CH2]c1ccccc1 (benzyl radical); 276.8
- C-H: N#CC=C=C[CH]c1ccccc1 + [H] (hydrogen atom); 341.7
- C-H: N#CC=C=[C]Cc1ccccc1 + [H] (hydrogen atom); 360.6
- C-H: N#C[C]=C=CCc1ccccc1 + [H] (hydrogen atom); 366.9
- C-C: [CH2]C=C=CC#N + [c]1ccccc1 (phenyl radical); 381.8
- C-C: [C]#N + [CH]=C=CCc1ccccc1; 459.9
- C-H: N#CC=C=CCc1[c]cccc1 + [H] (hydrogen atom); 471.5
- C-H: N#CC=C=CCc1c[c]ccc1 + [H] (hydrogen atom); 471.5
- C-H: N#CC=C=CCc1cc[c]cc1 + [H] (hydrogen atom); 472.8

CC(C)(C)c1ccc(-c2ccccc2)[nH]1:

- C-C: [CH3] (methyl radical) + C[C](C)c1ccc(-c2ccccc2)[nH]1; 304.7
- N-H: CC(C)(C)C1=CC=C(c2ccccc2)[N]1 + [H] (hydrogen atom); 356.6
- C-H: [CH2]C(C)(C)c1ccc(-c2ccccc2)[nH]1 + [H] (hydrogen atom); 426.2
- C-C: C[C](C)C (tert-butyl radical) + [c]1ccc(-c2ccccc2)[nH]1; 450.5
- C-H: CC(C)(C)c1ccc(-c2[c]cccc2)[nH]1 + [H] (hydrogen atom); 465.7
- C-H: CC(C)(C)c1ccc(-c2c[c]ccc2)[nH]1 + [H] (hydrogen atom); 470.4
- C-H: CC(C)(C)c1ccc(-c2cc[c]cc2)[nH]1 + [H] (hydrogen atom); 472.9
- C-H: CC(C)(C)c1c[c]c(-c2ccccc2)[nH]1 + [H] (hydrogen atom); 497.4
- C-H: CC(C)(C)c1[c]cc(-c2ccccc2)[nH]1 + [H] (hydrogen atom); 497.5
- C-C: CC(C)(C)c1cc[c][nH]1 + [c]1ccccc1 (phenyl radical); 529.1

CC(C)c1cccc(C(=O)CC(=O)O)c1:

- C-C: [CH3] (methyl radical) + C[CH]c1cccc(C(=O)CC(=O)O)c1; 322.0
- C-C: CC(C)c1cccc([C]=O)c1 + [CH2]C(=O)O; 330.1
- C-C: [CH2]C(=O)c1cccc(C(C)C)c1 + O=[C]O; 359.1
- C-H: C[C](C)c1cccc(C(=O)CC(=O)O)c1 + [H] (hydrogen atom); 363.7
- C-H: CC(C)c1cccc(C(=O)[CH]C(=O)O)c1 + [H] (hydrogen atom); 382.1
- C-C: CC(C)c1c[c]ccc1 + O=[C]CC(=O)O; 417.8
- C-H: [CH2]C(C)c1cccc(C(=O)CC(=O)O)c1 + [H] (hydrogen atom); 425.4
- C-C: C[CH]C (isopropyl radical) + O=C(O)CC(=O)c1c[c]ccc1; 425.8
- C-O: CC(C)c1cccc(C(=O)C[C]=O)c1 + [OH] (hydroxyl radical); 459.3
- O-H: CC(C)c1cccc(C(=O)CC([O])=O)c1 + [H] (hydrogen atom); 462.3
- C-H: CC(C)c1[c]c(C(=O)CC(=O)O)ccc1 + [H] (hydrogen atom); 465.8
- C-H: CC(C)c1[c]ccc(C(=O)CC(=O)O)c1 + [H] (hydrogen atom); 470.0
- C-H: CC(C)c1cc[c]c(C(=O)CC(=O)O)c1 + [H] (hydrogen atom); 470.0
- C-H: CC(C)c1c[c]cc(C(=O)CC(=O)O)c1 + [H] (hydrogen atom); 473.2

Nc1ccc(NC(C(=O)O)C(F)(F)F)cc1:

- C-N: [NH]c1ccc(N)cc1 + O=C(O)[CH]C(F)(F)F; 277.3
- C-C: Nc1ccc(N[CH]C(=O)O)cc1 + F[C](F)F; 299.6
- C-C: Nc1ccc(N[CH]C(F)(F)F)cc1 + O=[C]O; 324.0
- N-H: Nc1ccc([N]C(C(=O)O)C(F)(F)F)cc1 + [H] (hydrogen atom); 345.0
- N-H: [NH]c1ccc(NC(C(=O)O)C(F)(F)F)cc1 + [H] (hydrogen atom); 364.2
- C-H: Nc1ccc(N[C](C(=O)O)C(F)(F)F)cc1 + [H] (hydrogen atom); 369.1
- O-H: Nc1ccc(NC(C([O])=O)C(F)(F)F)cc1 + [H] (hydrogen atom); 392.8
- C-N: Nc1cc[c]cc1 + [NH]C(C(=O)O)C(F)(F)F; 425.7
- C-N: [NH2] (amino radical) + O=C(O)C(Nc1cc[c]cc1)C(F)(F)F; 432.2
- C-O: Nc1ccc(NC([C]=O)C(F)(F)F)cc1 + [OH] (hydroxyl radical); 455.2
- C-H: Nc1c[c]c(NC(C(=O)O)C(F)(F)F)cc1 + [H] (hydrogen atom); 469.8
- C-H: Nc1[c]cc(NC(C(=O)O)C(F)(F)F)cc1 + [H] (hydrogen atom); 473.9
- C-F: Nc1ccc(NC([C](F)F)C(=O)O)cc1 + [F] (fluorine atom); 527.8